Electron affinities of radicals (calculated, isolated molecules, 298.15 K, ±0.4 kcal/mol)

radical: anion; electron affinity (kcal/mol)
- C[Si](C)(C)C([O])CO: C[Si](C)(C)C([O-])CO; 47.6
- CC(=O)[CH]SCCl: CC(=O)[CH-]SCCl; 51.9
- [CH2]C(=O)CSCCl: [CH2-]C(=O)CSCCl; 54.1
- C[Si](C)(C)C(O)C[O]: C[Si](C)(C)C(O)C[O-]; 57.1